## Reaction thermochemistry, calculated (isolated molecules, 298.15 K, ±0.04 eV)

| reaction | type | reaction enthalpy (eV) | Gibbs energy of reaction (eV) |
| --- | --- | --- | --- |
| C#Cc1cc(SC)cc(C(C)C)c1 + methane, C ⇌ acetylene, C#C + CSc1cc(C)cc(C(C)C)c1 | exchange of groups with methane | 0.360 | 0.330 |
| C=Cc1cc(-c2ccccc2)cc(C(C)(C)C)c1 + 1,3-butadiene, C=CC=C ⇌ CC(C)(C)c1cc(-c2ccccc2)cc(C2CC=CCC2)c1 | Diels-Alder reaction with 1,3-butadiene | -1.631 | -0.974 |